Conformers (computed, isolated molecules, atoms numbered as in the SMILES, hydrogens last, from a machine-learned potential, ±0.4 kJ/mol):

**C[S@](=O)[C@@](N)(O)Cc1ccc(C(F)(F)F)cc1**

conformer	shape	energy above the lowest (kJ/mol)
1	C1-S2-C4-N5 -50°; S2-C4-N5-H21 83°; S2-C4-O6-H23 32°; S2-C4-C7-C8 179°; C4-C7-C8-C9 -101°; hydrogen bond O6-H···O3 1.96 Å	0.00
2	C1-S2-C4-N5 -49°; S2-C4-N5-H21 82°; S2-C4-O6-H23 32°; S2-C4-C7-C8 179°; C4-C7-C8-C9 77°; hydrogen bond O6-H···O3 1.96 Å	0.04
3	C1-S2-C4-N5 -42°; S2-C4-N5-H21 -157°; S2-C4-O6-H23 27°; S2-C4-C7-C8 -56°; C4-C7-C8-C9 101°; hydrogen bond O6-H···O3 1.89 Å	6.83
4	C1-S2-C4-N5 -50°; S2-C4-N5-H21 65°; S2-C4-O6-H23 36°; S2-C4-C7-C8 72°; C4-C7-C8-C9 -94°; hydrogen bond O6-H···O3 1.99 Å	7.22
5	C1-S2-C4-N5 49°; S2-C4-N5-H21 172°; S2-C4-O6-H23 -51°; S2-C4-C7-C8 -180°; C4-C7-C8-C9 -99°; hydrogen bond O6-H···O3 2.26 Å	7.39

**CC(=O)CCNC(=O)CC(C)=O**

conformer	shape	energy above the lowest (kJ/mol)
1	C1-C2-C4-C5 171°; C2-C4-C5-N6 -62°; C4-C5-N6-C7 -84°; C5-N6-C7-O8 -10°; N6-C7-C9-C10 -101°	0.00
2	C1-C2-C4-C5 164°; C2-C4-C5-N6 -60°; C4-C5-N6-C7 -79°; C5-N6-C7-O8 -17°; N6-C7-C9-C10 -96°	0.35
3	C1-C2-C4-C5 -176°; C2-C4-C5-N6 63°; C4-C5-N6-C7 84°; C5-N6-C7-O8 4°; N6-C7-C9-C10 -103°	2.39
4	C1-C2-C4-C5 -85°; C2-C4-C5-N6 -52°; C4-C5-N6-C7 -63°; C5-N6-C7-O8 -15°; N6-C7-C9-C10 -47°; hydrogen bond N6-H···O12 2.07 Å	7.16
5	C1-C2-C4-C5 180°; C2-C4-C5-N6 -63°; C4-C5-N6-C7 -81°; C5-N6-C7-O8 -5°; N6-C7-C9-C10 -132°	7.21

**O=C(Nc1ncon1)Nc1nc2c([N+](=O)[O-])ccnc2[nH]1**

conformer	shape	energy above the lowest (kJ/mol)
1	O1-C2-N3-C4 -179°; C2-N3-C4-N5 178°; O1-C2-N9-C10 0°; C2-N9-C10-N11 -180°; C12-C13-N14-O15 -165°; hydrogen bond N9-H···N8 1.95 Å; hydrogen bond N21-H···O1 2.05 Å	0.00
2	O1-C2-N3-C4 180°; C2-N3-C4-N5 0°; O1-C2-N9-C10 0°; C2-N9-C10-N11 179°; C12-C13-N14-O15 16°; hydrogen bond N9-H···N5 1.95 Å; hydrogen bond N21-H···O1 2.05 Å	1.08
3	O1-C2-N3-C4 0°; C2-N3-C4-N5 -179°; O1-C2-N9-C10 2°; C2-N9-C10-N11 178°; C12-C13-N14-O15 -165°; hydrogen bond N21-H···O1 2.07 Å	27.84

**CC(=O)Oc1ccncc1F**

conformer	shape	energy above the lowest (kJ/mol)
1	C1-C2-O4-C5 -175°; C2-O4-C5-C6 -117°	0.00
2	C1-C2-O4-C5 -9°; C2-O4-C5-C6 115°	18.95

**C#Cc1cncc2c1CCCC2**

conformer	shape	energy above the lowest (kJ/mol)
1	differs in other angles	0.00
2	differs in other angles	11.93

**CS(=O)(=O)c1ncccc1C(=O)O**

conformer	shape	energy above the lowest (kJ/mol)
1	C1-S2-C5-N6 -8°; C9-C10-C11-O12 -27°; C10-C11-O13-H20 5°; hydrogen bond O13-H···O3 1.74 Å	0.00
2	C1-S2-C5-N6 95°; C9-C10-C11-O12 -119°; C10-C11-O13-H20 -179°	7.28
3	C1-S2-C5-N6 -20°; C9-C10-C11-O12 -137°; C10-C11-O13-H20 -178°	9.69
4	C1-S2-C5-N6 116°; C9-C10-C11-O12 -30°; C10-C11-O13-H20 3°; hydrogen bond O13-H···O3 1.69 Å	10.42